Calculated positions (bohr), a relaxed molecule. Atoms in no particular order

33
C15H15NO2
C -1.782 1.556 -4.171
C 1.036 -1.316 5.515
O 5.253 -4.192 9.867
C 0.845 -0.863 2.945
O 1.648 -2.358 10.488
C 2.726 -1.678 1.280
C -4.145 2.690 -3.016
H -6.054 6.435 -2.852
C 2.425 1.648 -2.011
H 4.028 2.718 -1.317
C -6.583 2.582 -4.458
H -6.534 1.730 -6.312
H 4.152 -1.948 -2.436
H 0.638 4.870 -3.434
H 6.645 -4.430 5.586
C -1.704 -1.245 -3.750
C 0.541 2.840 -3.183
H 0.072 -4.475 -2.312
H -0.776 0.140 2.205
C 2.473 -1.151 -1.527
C 0.174 -2.447 -2.577
C 3.143 -2.601 6.404
C 5.043 -3.438 4.814
N 3.365 -3.088 9.125
H -3.315 -2.313 -4.429
H -4.291 5.855 -5.751
H -4.274 2.484 -0.984
H 6.278 -3.604 0.965
H -1.907 1.908 -6.213
H -8.312 2.282 -3.419
C -5.233 5.064 -4.119
C 4.812 -2.965 2.240
H -0.398 -0.701 6.826

SMILES: O=[N+]([O-])c1ccc([C@@H]2C=C[C@H](C3CC3)C=C2)cc1